Computed isomers (gas phase, 298.15 K)

**C18H34ClNOS (±0.04 eV)**

| isomer | relative enthalpy (eV) |
| --- | --- |
| CSC1(CC[C@@H]2CC[C@@H](O)C[C@@H](Cl)CC2)CCCNCCC1 | 0.000 |
| CS[C@@H](Cl)O[C@H]1CC[C@@H](C(C)(C)CC[C@@H]2CCCCNC2)C1 | 0.018 |

**C8H14S (±0.008 eV)**

| isomer | relative enthalpy (eV) |
| --- | --- |
| S[C@@H]1CC[C@@H](C2CC2)C1 | 0.000 |
| S[C@@H]1CC[C@H](C2CC2)C1 | 0.001 |

**C18H23F2NO (±0.014 eV)**

| isomer | relative enthalpy (eV) |
| --- | --- |
| CC(=O)c1ccc(C[C@@H]2C[C@@H]3C[C@@H](C(F)F)C[C@H]3CN2)cc1 | 0.000 |
| CC(=O)c1ccc(C[C@@H]2C[C@@H]3C[C@H](C(F)F)C[C@@H]3CN2)cc1 | 0.026 |
| CC(=O)c1ccc(C[C@@H]2C[C@@H]3C[C@@H](C(F)F)C[C@@H]3CN2)cc1 | 0.037 |
| CC(=O)c1ccc(C[C@@H]2C[C@H]3C[C@@H](C(F)F)C[C@@H]3CN2)cc1 | 0.148 |

**C9H12O (±0.009 eV)**

| isomer | relative enthalpy (eV) |
| --- | --- |
| C#CC/C(O)=C/C1CCC1 | 0.000 |
| C#CC/C(O)=C\C1CCC1 | 0.063 |

**C13H19BF3NO2Si (±0.013 eV)**

| isomer | relative enthalpy (eV) |
| --- | --- |
| C=Cn1ccc2c1C[C@@H]([Si@](C)(CB(O)O)CC(F)(F)F)C2 | 0.000 |
| C=Cn1ccc2c1C[C@@H]([Si@@](C)(CB(O)O)CC(F)(F)F)C2 | 0.056 |

**C10H14 (±0.009 eV)**

| isomer | relative enthalpy (eV) |
| --- | --- |
| C=C(/C=C/C#CC)C(C)C | 0.000 |
| C=C(/C=C\C#CC)C(C)C | 0.055 |

**C6H10N2Si (±0.018 eV)**

| isomer | relative enthalpy (eV) |
| --- | --- |
| N[SiH2]Cc1ccncc1 | 0.000 |
| CCc1nccc([SiH3])n1 | 1.206 |
| CCc1ccnc([SiH3])n1 | 1.251 |
| NC[SiH2]c1ccncc1 | 1.259 |
| [SiH3]c1cc(C2CC2)n[nH]1 | 2.355 |

**C11H13NO2 (±0.01 eV)**

| isomer | relative enthalpy (eV) |
| --- | --- |
| O=[N+]([O-])[C@@H]1CCC[C@H]1c1ccccc1 | 0.000 |
| O=[N+]([O-])[C@@H]1CCC[C@@H]1c1ccccc1 | 0.022 |